## Effects of one substituent (calculated, gas phase, 298.15 K, ±0.6 kcal/mol)

### Bond dissociation enthalpy

substituent: molecule; product; bond dissociation enthalpy (kcal/mol)
methoxy: C=CCNCOC; C=CCN[CH]OC + [H]; 94.4
methylsulfonyl: C=CCNCS(C)(=O)=O; C=CCN[CH]S(C)(=O)=O + [H]; 88.5
dimethylamino: C=CCNCN(C)C; C=CCN[CH]N(C)C + [H]; 92.2
amino: C=CCNCN; C=CCN[CH]N + [H]; 91.2
methoxycarbonyl: C=CCNCC(=O)OC; C=CCN[CH]C(=O)OC + [H]; 80.1
carboxy: C=CCNCC(=O)O; C=CCN[CH]C(=O)O + [H]; 78.9
aminomethyl: C=CCNCCN; C=CCN[CH]CN + [H]; 91.9
mercapto: C=CCNCS; C=CCN[CH]S + [H]; 90.4
benzyl: C=CCNCCc1ccccc1; C=CCN[CH]Cc1ccccc1 + [H]; 91.3
methylthio: C=CCNCSC; C=CCN[CH]SC + [H]; 89.8
ethyl: C=CCNCCC; C=CCN[CH]CC + [H]; 91.7
phenyl: C=CCNCc1ccccc1; C=CCN[CH]c1ccccc1 + [H]; 80.7
isopropyl: C=CCNCC(C)C; C=CCN[CH]C(C)C + [H]; 92.3
trifluoromethyl: C=CCNCC(F)(F)F; C=CCN[CH]C(F)(F)F + [H]; 91.5
fluoro: C=CCNCF; C=CCN[CH]F + [H]; 99.5
ethynyl: C#CCNCC=C; C#C[CH]NCC=C + [H]; 81.9
methyl: C=CCNCC; C=CCN[CH]C + [H]; 91.7
tert-butyl: C=CCNCC(C)(C)C; C=CCN[CH]C(C)(C)C + [H]; 92.4
vinyl: C=CCNCC=C; C=C[CH]NCC=C + [H]; 77.1
hydroxymethyl: C=CCNCCO; C=CCN[CH]CO + [H]; 92.9

### Loss of hydrogen from the alcohol

substituent: molecule; product; reaction enthalpy (kcal/mol)
benzyl: C=CC(O)CC(=O)CCc1ccccc1; C=CC(=O)CC(=O)CCc1ccccc1 + [H][H]; 15.0
bromo: C=CC(O)CC(=O)CBr; C=CC(=O)CC(=O)CBr + [H][H]; 15.2
H: C=CC(O)CC(C)=O; C=CC(=O)CC(C)=O + [H][H]; 15.5
fluoro: C=CC(O)CC(=O)CF; C=CC(=O)CC(=O)CF + [H][H]; 14.4
phenoxy: C=CC(O)CC(=O)COc1ccccc1; C=CC(=O)CC(=O)COc1ccccc1 + [H][H]; 13.4
trimethylsilyl: C=CC(O)CC(=O)C[Si](C)(C)C; C=CC(=O)CC(=O)C[Si](C)(C)C + [H][H]; 15.6